## Conformers, computed (gas phase, atoms numbered as in the SMILES, hydrogens last, machine-learned potential, ±0.1 kcal/mol)

### CN1C[C@@H](Cl)[C@@]2(C#N)CCOC[C@]2(C(=O)O)C1

conformer: shape | ΔE (kcal/mol)
1: C12-C13-C14-O15 94°; C13-C14-O16-H30 176°; C1 on N2 equatorial; Cl5 on C4 axial; C7 on C6 axial; C9 on C6 equatorial; C12 on C13 equatorial; C14 on C13 axial; C4 on C6 equatorial; C7 on C6 axial; C14 on C13 axial; C17 on C13 equatorial | 0.00
2: C12-C13-C14-O15 37°; C13-C14-O16-H30 -16°; hydrogen bond O16-H···N2 1.75 Å | 1.20
3: C12-C13-C14-O15 -141°; C13-C14-O16-H30 -6°; hydrogen bond O16-H···O11 1.72 Å | 2.77
4: C12-C13-C14-O15 119°; C13-C14-O16-H30 178° | 3.61
5: C12-C13-C14-O15 83°; C13-C14-O16-H30 176° | 4.56

### CN1C[C@@H](Cl)[C@]2(C#N)CCOC[C@@]2(C(=O)O)C1

1: C12-C13-C14-O15 -117°; C13-C14-O16-H30 -179°; C1 on N2 equatorial; Cl5 on C4 equatorial; C7 on C6 axial; C9 on C6 equatorial; C12 on C13 equatorial; C14 on C13 axial; C4 on C6 equatorial; C7 on C6 axial; C14 on C13 axial; C17 on C13 equatorial | 0.00
2: C12-C13-C14-O15 62°; C13-C14-O16-H30 179°; C1 on N2 equatorial; Cl5 on C4 equatorial; C7 on C6 axial; C9 on C6 equatorial; C12 on C13 equatorial; C14 on C13 axial; C4 on C6 equatorial; C7 on C6 axial; C14 on C13 axial; C17 on C13 equatorial | 2.16
3: C12-C13-C14-O15 -30°; C13-C14-O16-H30 1°; hydrogen bond O16-H···N2 1.68 Å | 5.60
4: C12-C13-C14-O15 63°; C13-C14-O16-H30 178°; C1 on N2 axial; Cl5 on C4 equatorial; C7 on C6 axial; C9 on C6 equatorial; C12 on C13 equatorial; C14 on C13 axial; C4 on C6 equatorial; C7 on C6 axial; C14 on C13 axial; C17 on C13 equatorial | 6.10
5: C12-C13-C14-O15 164°; C13-C14-O16-H30 -11°; C1 on N2 equatorial; Cl5 on C4 equatorial; C7 on C6 axial; C9 on C6 equatorial; C12 on C13 equatorial; C14 on C13 axial; C4 on C6 equatorial; C7 on C6 axial; C14 on C13 axial; C17 on C13 equatorial; hydrogen bond O16-H···O11 1.71 Å | 7.21

### CN1C[C@@H](Cl)[C@]2(C#N)CCOC[C@]2(C(=O)O)C1

1: C12-C13-C14-O15 -145°; C13-C14-O16-H30 -3°; C1 on N2 equatorial; Cl5 on C4 equatorial; C7 on C6 axial; C9 on C6 equatorial; C12 on C13 axial; C14 on C13 equatorial; C4 on C6 axial; C7 on C6 equatorial; C14 on C13 axial; C17 on C13 equatorial; hydrogen bond O16-H···O11 1.76 Å | 0.00
2: C12-C13-C14-O15 34°; C13-C14-O16-H30 -14°; C1 on N2 equatorial; Cl5 on C4 axial; C7 on C6 equatorial; C9 on C6 axial; C12 on C13 equatorial; C14 on C13 axial; C4 on C6 equatorial; C7 on C6 axial; C14 on C13 equatorial; C17 on C13 axial; hydrogen bond O16-H···N2 1.80 Å | 0.52
3: C12-C13-C14-O15 105°; C13-C14-O16-H30 179° | 2.02
4: C12-C13-C14-O15 -99°; C13-C14-O16-H30 -177°; C1 on N2 equatorial; Cl5 on C4 axial; C7 on C6 equatorial; C9 on C6 axial; C12 on C13 equatorial; C14 on C13 axial; C4 on C6 equatorial; C7 on C6 axial; C14 on C13 equatorial; C17 on C13 axial | 2.88

### NNc1c(F)ccc(C(F)(F)F)c1C(=O)O

1: H17-N1-N2-C3 34°; N1-N2-C3-C4 51°; C7-C8-C9-F10 141°; C8-C13-C14-O15 140°; C13-C14-O16-H22 179°; hydrogen bond N2-H···O15 2.00 Å | 0.00
2: H17-N1-N2-C3 86°; N1-N2-C3-C4 148°; C7-C8-C9-F10 140°; C8-C13-C14-O15 114°; C13-C14-O16-H22 175° | 0.21
3: H17-N1-N2-C3 102°; N1-N2-C3-C4 55°; C7-C8-C9-F10 141°; C8-C13-C14-O15 143°; C13-C14-O16-H22 179°; hydrogen bond N2-H···O15 1.97 Å | 1.29
4: H17-N1-N2-C3 81°; N1-N2-C3-C4 161°; C7-C8-C9-F10 102°; C8-C13-C14-O15 85°; C13-C14-O16-H22 175° | 1.86
5: H17-N1-N2-C3 85°; N1-N2-C3-C4 -50°; C7-C8-C9-F10 -100°; C8-C13-C14-O15 -55°; C13-C14-O16-H22 -180° | 2.05

### CC(=O)n1nnc(N(C)C)n1

1: C1-C2-N4-N5 1°; N6-C7-N8-C9 -167° | 0.00
2: C1-C2-N4-N5 -179°; N6-C7-N8-C9 -167° | 0.88

### CN(CNC(=O)n1ccnn1)c1cccc(S[C@@H]2CCNC2)c1

1: C1-N2-C3-N4 90°; N2-C3-N4-C5 -81°; C3-N4-C5-O6 -12°; N4-C5-N7-C8 177°; C1-N2-C12-C13 15° | 0.00
2: C1-N2-C3-N4 -84°; N2-C3-N4-C5 90°; C3-N4-C5-O6 5°; N4-C5-N7-C8 179°; C1-N2-C12-C13 -17° | 0.37
3: C1-N2-C3-N4 75°; N2-C3-N4-C5 103°; C3-N4-C5-O6 18°; N4-C5-N7-C8 -178°; C1-N2-C12-C13 175° | 2.06
4: C1-N2-C3-N4 -78°; N2-C3-N4-C5 95°; C3-N4-C5-O6 6°; N4-C5-N7-C8 -179°; C1-N2-C12-C13 168° | 3.48
5: C1-N2-C3-N4 81°; N2-C3-N4-C5 82°; C3-N4-C5-O6 9°; N4-C5-N7-C8 -177°; C1-N2-C12-C13 -171° | 4.32